# Computed deprotonation enthalpies (isolated molecules, 298.15 K, machine-learned potential, ±0.6 kcal/mol)

## CC(=O)COCC(=O)O

ion formed	atom	deprotonation enthalpy (kcal/mol)
CC(=O)COCC(=O)[O-]	O	332.1
[CH2-]C(=O)COCC(=O)O	C	339.1
CC(=O)CO[CH-]C(=O)O	C	359.2

## CCOc1ccc(B(O)O)c(C(NN)C2CC2)c1N

ion formed	atom	deprotonation enthalpy (kcal/mol)
CCOc1ccc(B([O-])O)c(C(NN)C2CC2)c1N	O	344.7
CCOc1ccc(B(O)O)c(C(NN)C2CC2)c1[NH-]	N	367.3
CCOc1ccc(B(O)O)c(C([N-]N)C2CC2)c1N	N	369.1